Relaxed molecules, calculated positions (Å). Atoms in the order of the SMILES, hydrogens last

Nc1ccc(/C=C(\c2ccncc2)C2CC2)cc1

Bonds of each atom but hydrogen, with their lengths:
N1: C2 1.396, H19 1.005, H20 1.006
C2: N1 1.396, C3 1.397, C18 1.396
C3: C2 1.397, C4 1.386, H21 1.082
C4: C3 1.386, C5 1.398, H22 1.081
C5: C4 1.398, C6 1.469, C17 1.398
C6: C5 1.469, C7 1.346, H23 1.084
C7: C6 1.346, C8 1.483, C14 1.489
C8: C7 1.483, C9 1.395, C13 1.396
C9: C8 1.395, C10 1.390, H24 1.080
C10: C9 1.390, N11 1.335, H25 1.082
N11: C10 1.335, C12 1.338
C12: N11 1.338, C13 1.387, H26 1.083
C13: C8 1.396, C12 1.387, H27 1.081
C14: C7 1.489, C15 1.498, C16 1.513, H28 1.083
C15: C14 1.498, C16 1.503, H29 1.079, H30 1.078
C16: C14 1.513, C15 1.503, H31 1.079, H32 1.080
C17: C5 1.398, C18 1.387, H33 1.083
C18: C2 1.396, C17 1.387, H34 1.082

Double bond: C6=C7
Aromatic bonds: C2:C3, C2:C18, C3:C4, C4:C5, C5:C17, C8:C9, C8:C13, C9:C10, C10:N11, N11:C12, C12:C13, C17:C18

Angles: N1–C2–C3 121°, N1–C2–C18 121°, C3–C2–C18 119°, C2–C3–C4 121°, C3–C4–C5 121°, C4–C5–C6 123°, C4–C5–C17 117°, C6–C5–C17 120°, C5–C6–C7 128°, C6–C7–C8 124°, C6–C7–C14 122°, C8–C7–C14 114°, C7–C8–C9 121°, C7–C8–C13 122°, C9–C8–C13 117°, C8–C9–C10 119°, C9–C10–N11 124°, C10–N11–C12 116°, N11–C12–C13 124°, C8–C13–C12 119°, C7–C14–C15 123°, C7–C14–C16 120°, C15–C14–C16 60°, C14–C15–C16 61°, C14–C16–C15 60°, C5–C17–C18 122°, C2–C18–C17 120°

{"atoms": ["N", "C", "C", "C", "C", "C", "C", "C", "C", "C", "N", "C", "C", "C", "C", "C", "C", "C", "H", "H", "H", "H", "H", "H", "H", "H", "H", "H", "H", "H", "H", "H", "H", "H"],
 "positions": [[-0.9, -4.983, -1.202], [-0.749, -3.596, -1.165], [-0.922, -2.893, 0.03], [-0.824, -1.511, 0.057], [-0.549, -0.779, -1.102], [-0.445, 0.686, -1.115], [0.101, 1.486, -0.181], [0.866, 0.981, 0.985], [0.687, 1.516, 2.261], [1.456, 1.037, 3.315], [2.39, 0.092, 3.189], [2.571, -0.403, 1.959], [1.849, 0.0, 0.846], [0.002, 2.97, -0.254], [-0.973, 3.676, -1.146], [-1.202, 3.669, 0.339], [-0.414, -1.491, -2.298], [-0.5, -2.875, -2.334], [-0.422, -5.432, -1.963], [-0.712, -5.443, -0.327], [-1.145, -3.435, 0.94], [-0.969, -0.993, 0.995], [-0.87, 1.167, -1.989], [-0.045, 2.291, 2.435], [1.318, 1.436, 4.311], [3.339, -1.16, 1.862], [2.047, -0.443, -0.12], [0.942, 3.482, -0.089], [-0.644, 4.597, -1.602], [-1.642, 3.085, -1.751], [-1.041, 4.581, 0.893], [-1.995, 3.033, 0.705], [-0.223, -0.949, -3.216], [-0.384, -3.4, -3.273]]}

C[S@@](=O)COCOCCN

Bonds of each atom but hydrogen, with their lengths:
C1: S2 1.797, H11 1.087, H12 1.088, H13 1.088
S2: C1 1.797, O3 1.484, C4 1.821
O3: S2 1.484
C4: S2 1.821, O5 1.397, H14 1.093, H15 1.091
O5: C4 1.397, C6 1.420
C6: O5 1.420, O7 1.390, H16 1.087, H17 1.090
O7: C6 1.390, C8 1.426
C8: O7 1.426, C9 1.506, H18 1.092, H19 1.093
C9: C8 1.506, N10 1.458, H20 1.096, H21 1.091
N10: C9 1.458, H22 1.010, H23 1.011

Double bond: S2=O3

Angles: C1–S2–O3 107°, C1–S2–C4 95°, O3–S2–C4 106°, S2–C4–O5 110°, C4–O5–C6 113°, O5–C6–O7 112°, C6–O7–C8 113°, O7–C8–C9 107°, C8–C9–N10 110°

{"atoms": ["C", "S", "O", "C", "O", "C", "O", "C", "C", "N", "H", "H", "H", "H", "H", "H", "H", "H", "H", "H", "H", "H", "H"],
 "positions": [[-2.99, 1.164, 2.547], [-1.321, 0.621, 2.934], [-1.352, -0.861, 3.003], [-0.648, 1.047, 1.296], [0.706, 0.707, 1.245], [0.936, -0.607, 0.758], [0.677, -0.709, -0.604], [1.594, 0.025, -1.412], [1.362, -0.388, -2.842], [1.691, -1.799, -3.001], [-3.601, 0.938, 3.417], [-3.352, 0.607, 1.685], [-2.996, 2.236, 2.359], [-1.237, 0.516, 0.544], [-0.746, 2.126, 1.17], [0.284, -1.318, 1.259], [1.986, -0.801, 0.978], [1.432, 1.097, -1.283], [2.616, -0.221, -1.111], [0.329, -0.139, -3.111], [2.022, 0.202, -3.479], [1.519, -2.1, -3.95], [1.09, -2.348, -2.402]]}